Isomers (computed, isolated molecules, 298.15 K)

**C20H24N2O2 (±1.4 kJ/mol)**

| isomer | relative enthalpy (kJ/mol) |
| --- | --- |
| O=C(OC/C=C/c1cnc2ccncc2c1)C1CCCCCCC1 | 0 |
| O=C(OC/C=C\c1cnc2ccncc2c1)C1CCCCCCC1 | 5 |

**C11H14N2O (±1 kJ/mol)**

| isomer | relative enthalpy (kJ/mol) |
| --- | --- |
| CC(=O)NC/C=C/c1ccc(N)cc1 | 0 |
| CC(=O)NC/C=C\c1ccc(N)cc1 | 8 |

**C6H12O5S (±2 kJ/mol)**

| isomer | relative enthalpy (kJ/mol) |
| --- | --- |
| CC[C@H]1CO[C@H](OS(=O)(=O)O)C1 | 0 |
| CCCOC(=O)[C@H](O)S(C)(=O)=O | 25 |
| CC[C@H](O)C(=O)OCS(C)(=O)=O | 30 |
| CS(=O)(=O)O[C@H]1C[C@@H](CO)CO1 | 48 |
| C[S@](=O)COCOCCC(=O)O | 92 |
| CC(=O)OCOCOC[S@](C)=O | 123 |
| CC(=O)COCOCS(C)(=O)=O | 132 |
| COC(=O)COCOC[S@](C)=O | 161 |
| CS(=O)(=O)COCOC[C@H]1CO1 | 247 |

**C10H8F3NO2 (±3 kJ/mol)**

| isomer | relative enthalpy (kJ/mol) |
| --- | --- |
| N#Cc1ccc(CC(O)(O)C(F)(F)F)cc1 | 0 |
| NC(=O)[C@H]1O[C@@H]1c1ccc(C(F)(F)F)cc1 | 48 |
| NCC(=O)C(=O)c1ccc(C(F)(F)F)cc1 | 48 |
| O=C(CC(F)(F)F)/N=C/Oc1ccccc1 | 50 |
| O=C1N[C@H](Oc2ccccc2)[C@H]1C(F)(F)F | 59 |
| O=[N+]([O-])c1ccc(/C=C/CC(F)(F)F)cc1 | 286 |
| C/C(=C\c1ccc([N+](=O)[O-])cc1)C(F)(F)F | 292 |
| O=[N+]([O-])C/C=C/c1cccc(C(F)(F)F)c1 | 301 |